Computed torsional energies (isolated molecules, the rest relaxed at each angle, atoms numbered as in the SMILES, hydrogens last, ±0.1 kcal/mol)

CO[SiH2]S(C)(=O)=O:

| C1-O2-Si3-S4 angle (degrees) | torsional energy (kcal/mol) |
| --- | --- |
| 0 | 2.8 |
| 60 | 0.1 |
| 120 | 2.4 |
| 180 | 3.1 |
| 240 | 2.4 |
| 300 | 0.1 |

C/C=C/c1ccncc1:

| C2-C3-C4-C5 angle (degrees) | torsional energy (kcal/mol) |
| --- | --- |
| 0 | 0.0 |
| 60 | 2.0 |
| 120 | 2.0 |
| 180 | 0.0 |
| 240 | 2.0 |
| 300 | 2.0 |

C[C@@H](Br)c1ccc(C#N)cc1:

| C1-C2-C4-C5 angle (degrees) | torsional energy (kcal/mol) |
| --- | --- |
| 0 | 0.8 |
| 60 | 1.8 |
| 120 | 0.0 |
| 180 | 0.9 |
| 240 | 1.8 |
| 300 | 0.0 |

Nc1ccc(-c2ccc(Cl)s2)cc1:

| C4-C5-C6-C7 angle (degrees) | torsional energy (kcal/mol) |
| --- | --- |
| 0 | 0.3 |
| 60 | 1.0 |
| 120 | 1.0 |
| 180 | 0.3 |
| 240 | 1.0 |
| 300 | 1.0 |

C=CCC1=CC(=O)OC1=O:

| C2-C3-C4-C5 angle (degrees) | torsional energy (kcal/mol) |
| --- | --- |
| 0 | 0.1 |
| 60 | 1.2 |
| 120 | 0.5 |
| 180 | 3.8 |
| 240 | 0.5 |
| 300 | 1.2 |